Computed conformers (gas phase, atoms numbered as in the SMILES, hydrogens last, ±0.004 eV)

CCO[C@@H]1CC[C@H](CC[C@@H]2NCCCO2)C[C@@H]1OC(F)(F)F

conformer: shape | energy above the lowest (eV)
1: C1-C2-O3-C4 175°; C2-O3-C4-C5 -163°; C6-C7-C8-C9 176°; C7-C8-C9-C10 177°; C8-C9-C10-N11 60° | 0.000
2: C1-C2-O3-C4 83°; C2-O3-C4-C5 -156°; C6-C7-C8-C9 72°; C7-C8-C9-C10 -177°; C8-C9-C10-N11 -62° | 0.049
3: C1-C2-O3-C4 -64°; C2-O3-C4-C5 -59°; C6-C7-C8-C9 180°; C7-C8-C9-C10 -58°; C8-C9-C10-N11 -56° | 0.053
4: C1-C2-O3-C4 79°; C2-O3-C4-C5 -135°; C6-C7-C8-C9 180°; C7-C8-C9-C10 -60°; C8-C9-C10-N11 -167° | 0.095
5: C1-C2-O3-C4 -166°; C2-O3-C4-C5 70°; C6-C7-C8-C9 177°; C7-C8-C9-C10 -178°; C8-C9-C10-N11 -175° | 0.097

CCO[C@@H]1CC[C@H](CN)C1

1: C1-C2-O3-C4 180°; C2-O3-C4-C5 -168°; C6-C7-C8-N9 63°; C7-C8-N9-H24 178° | 0.000
2: C1-C2-O3-C4 -180°; C2-O3-C4-C5 -80°; C6-C7-C8-N9 -59°; C7-C8-N9-H24 72° | 0.004
3: C1-C2-O3-C4 -179°; C2-O3-C4-C5 -79°; C6-C7-C8-N9 63°; C7-C8-N9-H24 -65° | 0.004
4: C1-C2-O3-C4 -174°; C2-O3-C4-C5 -74°; C6-C7-C8-N9 61°; C7-C8-N9-H24 -61° | 0.005
5: C1-C2-O3-C4 179°; C2-O3-C4-C5 -81°; C6-C7-C8-N9 176°; C7-C8-N9-H24 64° | 0.011

CCO[C@@H]1CC[C@@H](CN)C[C@@H]1C(F)(F)F

1: C1-C2-O3-C4 -180°; C2-O3-C4-C5 -83°; C6-C7-C8-N9 -61°; C7-C8-N9-H29 176°; C10-C11-C12-F13 71°; O3 on C4 axial; C8 on C7 axial; C12 on C11 equatorial | 0.000
2: C1-C2-O3-C4 178°; C2-O3-C4-C5 -160°; C6-C7-C8-N9 -62°; C7-C8-N9-H29 174°; C10-C11-C12-F13 -74°; O3 on C4 equatorial; C8 on C7 equatorial; C12 on C11 axial | 0.054
3: C1-C2-O3-C4 -84°; C2-O3-C4-C5 -90°; C6-C7-C8-N9 -63°; C7-C8-N9-H29 -55°; C10-C11-C12-F13 67°; O3 on C4 axial; C8 on C7 axial; C12 on C11 equatorial | 0.057
4: C1-C2-O3-C4 -174°; C2-O3-C4-C5 -74°; C6-C7-C8-N9 -63°; C7-C8-N9-H29 -57°; C10-C11-C12-F13 166°; O3 on C4 equatorial; C8 on C7 equatorial; C12 on C11 axial | 0.105